**Reaction enthalpies from bond strengths (calculated, isolated molecules, 298.15 K, bond dissociation enthalpies in kcal/mol, machine-learned potential, ±0.5 kcal/mol)**

O=C(C(F)F)C1CO1 + CCl (chloromethane) -> C (methane) + O=C(C(F)F)C1(Cl)CO1; broken H-C in O=C(C(F)F)C1CO1 95.3, C-Cl in CCl (chloromethane) 83.6; formed H-C in C (methane) 104.7, C-Cl in O=C(C(F)F)C1(Cl)CO1 76.3; ΔH 178.9 - 181.0 = -2.1 kcal/mol